## Calculated conformers (gas phase, atoms numbered as in the SMILES, hydrogens last, ±0.4 kJ/mol)

### C[C@@](Br)(c1nnn[nH]1)c1csnc1C=O

conformer,shape,ΔE (kJ/mol)
1,C1-C2-C4-N5 16°; C1-C2-C9-C10 -13°; N12-C13-C14-O15 -162°; hydrogen bond N8-H···O15 1.85 Å,0.0
2,C1-C2-C4-N5 48°; C1-C2-C9-C10 -119°; N12-C13-C14-O15 174°,7.7
3,C1-C2-C4-N5 -25°; C1-C2-C9-C10 109°; N12-C13-C14-O15 -180°,10.8
4,C1-C2-C4-N5 -151°; C1-C2-C9-C10 124°; N12-C13-C14-O15 178°; hydrogen bond N8-H···O15 2.07 Å,13.9
5,C1-C2-C4-N5 87°; C1-C2-C9-C10 5°; N12-C13-C14-O15 1°,27.0

### NNC1NCCCN1

conformer,shape,ΔE (kJ/mol)
1,H9-N1-N2-C3 -27°; N1-N2-C3-N4 177°; N2 on C3 equatorial,0.0
2,H9-N1-N2-C3 -46°; N1-N2-C3-N4 -73°; N2 on C3 equatorial,10.9
3,H9-N1-N2-C3 146°; N1-N2-C3-N4 -79°; N2 on C3 equatorial,13.4
4,H9-N1-N2-C3 -34°; N1-N2-C3-N4 163°; N2 on C3 equatorial,14.0
5,H9-N1-N2-C3 146°; N1-N2-C3-N4 53°; N2 on C3 equatorial,16.6

### NS(=O)(=O)[C@@H]1CCCCC[C@H]1NS(=O)(=O)c1nn[nH]n1

conformer,shape,ΔE (kJ/mol)
1,H21-N1-S2-O3 114°; N1-S2-C5-C6 66°; C10-C11-N12-S13 -90°; C11-N12-S13-O14 167°; N12-S13-C16-N17 68°; hydrogen bond N1-H···N17 2.13 Å; hydrogen bond N12-H···O3 2.21 Å,0.0
2,H21-N1-S2-O3 132°; N1-S2-C5-C6 -165°; C10-C11-N12-S13 -91°; C11-N12-S13-O14 -173°; N12-S13-C16-N17 100°; hydrogen bond N1-H···N20 2.21 Å,2.6
3,H21-N1-S2-O3 -1°; N1-S2-C5-C6 -158°; C10-C11-N12-S13 -91°; C11-N12-S13-O14 49°; N12-S13-C16-N17 -73°; hydrogen bond N1-H···N17 2.12 Å,2.9
4,H21-N1-S2-O3 7°; N1-S2-C5-C6 -67°; C10-C11-N12-S13 56°; C11-N12-S13-O14 17°; N12-S13-C16-N17 -50°; hydrogen bond N12-H···O3 2.15 Å,13.6
5,H21-N1-S2-O3 135°; N1-S2-C5-C6 -67°; C10-C11-N12-S13 56°; C11-N12-S13-O14 156°; N12-S13-C16-N17 -38°; hydrogen bond N12-H···O4 2.10 Å,16.9

### N=C(CCC(=O)O)OCCO

conformer,shape,ΔE (kJ/mol)
1,N1-C2-C3-C4 -89°; C2-C3-C4-C5 74°; C3-C4-C5-O6 13°; C4-C5-O7-H17 -179°; N1-C2-O8-C9 -1°,0.0
2,N1-C2-C3-C4 -10°; C2-C3-C4-C5 -68°; C3-C4-C5-O6 -18°; C4-C5-O7-H17 179°; N1-C2-O8-C9 -1°,3.0
3,N1-C2-C3-C4 14°; C2-C3-C4-C5 -80°; C3-C4-C5-O6 -112°; C4-C5-O7-H17 -4°; N1-C2-O8-C9 2°; hydrogen bond O7-H···N1 1.79 Å,10.4
4,N1-C2-C3-C4 74°; C2-C3-C4-C5 179°; C3-C4-C5-O6 -3°; C4-C5-O7-H17 180°; N1-C2-O8-C9 1°,12.8
5,N1-C2-C3-C4 -119°; C2-C3-C4-C5 -179°; C3-C4-C5-O6 114°; C4-C5-O7-H17 179°; N1-C2-O8-C9 3°,13.3

### Oc1nccc(-c2ccccc2)n1

conformer,shape,ΔE (kJ/mol)
1,H14-O1-C2-N3 0°; C5-C6-C7-C8 20°,0.0
2,H14-O1-C2-N3 179°; C5-C6-C7-C8 -24°,1.4

### C1CC(C2=NOCC2)C1

conformer,shape,ΔE (kJ/mol)
1,C2-C3-C4-N5 107°,0.0
2,C2-C3-C4-N5 133°,0.1
3,C2-C3-C4-N5 101°,1.9
4,C2-C3-C4-N5 134°,4.0